**Enthalpies of isomers of C16H13N5O3 (calculated, isolated molecules, 298.15 K, machine-learned potential, ±0.3 kcal/mol)**

isomer,enthalpy above the lowest of these (kcal/mol)
COC(=O)c1nnncc1/C(O)=C/C=C/c1ccc2cn[nH]c2c1,0.7
COC(=O)c1nnncc1/C(O)=C\C=C/c1ccc2cn[nH]c2c1,1.7
COC(=O)c1nnncc1/C(O)=C/C=C\c1ccc2cn[nH]c2c1,0.0
COC(=O)c1nnncc1/C(O)=C\C=C\c1ccc2cn[nH]c2c1,2.7